## Bond lengths and angles of C=CCC/C(Br)=N\O (computed, isolated molecules, atoms numbered as in the SMILES, hydrogens last)

bond: length (Å)
C1=C2: 1.332
C2-C3: 1.496
C3-C4: 1.536
C4-C5: 1.493
C5-Br6: 1.890
C5=N7: 1.271
N7-O8: 1.407
C1-H9: 1.082
C1-H10: 1.080
C2-H11: 1.085
C3-H12: 1.090
C3-H13: 1.092
C4-H14: 1.088
C4-H15: 1.090
O8-H16: 0.960

angle: value (degrees)
C1-C2-C3: 123.9
C2-C3-C4: 112.1
C3-C4-C5: 111.8
C4-C5-Br6: 116.5
C4-C5-N7: 129.2
Br6-C5-N7: 114.4
C5-N7-O8: 111.1